## Isomers (computed, gas phase, 298.15 K, from a machine-learned potential, ±1.1 kJ/mol)

### C8H15ClSSi

isomer: enthalpy above the lowest of these (kJ/mol)
C=C[C@@H](S/C=C\Cl)[Si](C)(C)C: 0
C=C[C@@H](S/C=C/Cl)[Si](C)(C)C: 5

### C14H31Cl2NO2Si2

CC[C@@]1(Cl)O[C@@H](CN)[C@H](O)[C@@H](Cl)[C@@H]1[Si](C)(C)C[Si](C)(C)C: 0
CC[C@@]1(Cl)O[C@@H](CN)[C@@H](O)[C@@H](Cl)[C@@H]1[Si](C)(C)C[Si](C)(C)C: 5
CC[C@@]1(Cl)O[C@H](CN)[C@@H](O)[C@@H](Cl)[C@@H]1[Si](C)(C)C[Si](C)(C)C: 22